## Conformers, calculated (isolated molecules, atoms numbered as in the SMILES, hydrogens last, from a machine-learned potential, ±0.1 kcal/mol)

### CC(=O)Oc1ccc(C(F)(F)F)cc1S

{"conformer": "1", "shape": "C1-C2-O4-C5 -177°; C2-O4-C5-C6 -87°; C7-C8-C9-F10 94°; C13-C14-S15-H22 8°", "energy_above_the_lowest_kcal_per_mol": 0.00}
{"conformer": "2", "shape": "C1-C2-O4-C5 178°; C2-O4-C5-C6 80°; C7-C8-C9-F10 93°; C13-C14-S15-H22 160°", "energy_above_the_lowest_kcal_per_mol": 0.08}
{"conformer": "3", "shape": "C1-C2-O4-C5 177°; C2-O4-C5-C6 117°; C7-C8-C9-F10 147°; C13-C14-S15-H22 44°", "energy_above_the_lowest_kcal_per_mol": 0.56}
{"conformer": "4", "shape": "C1-C2-O4-C5 -4°; C2-O4-C5-C6 96°; C7-C8-C9-F10 -149°; C13-C14-S15-H22 161°", "energy_above_the_lowest_kcal_per_mol": 2.78}

### CC(=O)Oc1ccc(Cl)cc1S(C)(=O)=O

{"conformer": "1", "shape": "C1-C2-O4-C5 -171°; C2-O4-C5-C6 -115°; C10-C11-S12-C13 81°", "energy_above_the_lowest_kcal_per_mol": 0.00}
{"conformer": "2", "shape": "C1-C2-O4-C5 168°; C2-O4-C5-C6 82°; C10-C11-S12-C13 112°", "energy_above_the_lowest_kcal_per_mol": 0.21}
{"conformer": "3", "shape": "C1-C2-O4-C5 -2°; C2-O4-C5-C6 90°; C10-C11-S12-C13 119°", "energy_above_the_lowest_kcal_per_mol": 3.34}
{"conformer": "4", "shape": "C1-C2-O4-C5 5°; C2-O4-C5-C6 -95°; C10-C11-S12-C13 -119°", "energy_above_the_lowest_kcal_per_mol": 4.34}

### CC(=O)Oc1ccc(N)cc1Br

{"conformer": "1", "shape": "C1-C2-O4-C5 174°; C2-O4-C5-C6 100°; C7-C8-N9-H18 -27°", "energy_above_the_lowest_kcal_per_mol": 0.00}
{"conformer": "2", "shape": "C1-C2-O4-C5 -3°; C2-O4-C5-C6 98°; C7-C8-N9-H18 157°", "energy_above_the_lowest_kcal_per_mol": 3.73}

### CC(=O)Oc1ccc(S(C)(=O)=O)c(C)c1

{"conformer": "1", "shape": "C1-C2-O4-C5 -179°; C2-O4-C5-C6 -123°; C7-C8-S9-C10 101°", "energy_above_the_lowest_kcal_per_mol": 0.00}
{"conformer": "2", "shape": "C1-C2-O4-C5 179°; C2-O4-C5-C6 -61°; C7-C8-S9-C10 101°", "energy_above_the_lowest_kcal_per_mol": 0.08}
{"conformer": "3", "shape": "C1-C2-O4-C5 178°; C2-O4-C5-C6 124°; C7-C8-S9-C10 102°", "energy_above_the_lowest_kcal_per_mol": 0.30}
{"conformer": "4", "shape": "C1-C2-O4-C5 -179°; C2-O4-C5-C6 52°; C7-C8-S9-C10 -5°", "energy_above_the_lowest_kcal_per_mol": 2.58}
{"conformer": "5", "shape": "C1-C2-O4-C5 179°; C2-O4-C5-C6 -126°; C7-C8-S9-C10 4°", "energy_above_the_lowest_kcal_per_mol": 2.74}

### CC(=O)Oc1ccc(S)cc1C(C)(C)C

{"conformer": "1", "shape": "C1-C2-O4-C5 -179°; C2-O4-C5-C6 67°; C7-C8-S9-H21 -16°; C10-C11-C12-C13 -1°", "energy_above_the_lowest_kcal_per_mol": 0.00}
{"conformer": "2", "shape": "C1-C2-O4-C5 179°; C2-O4-C5-C6 -65°; C7-C8-S9-H21 -172°; C10-C11-C12-C13 0°", "energy_above_the_lowest_kcal_per_mol": 0.07}
{"conformer": "3", "shape": "C1-C2-O4-C5 178°; C2-O4-C5-C6 -85°; C7-C8-S9-H21 11°; C10-C11-C12-C13 179°", "energy_above_the_lowest_kcal_per_mol": 2.17}
{"conformer": "4", "shape": "C1-C2-O4-C5 178°; C2-O4-C5-C6 -86°; C7-C8-S9-H21 179°; C10-C11-C12-C13 58°", "energy_above_the_lowest_kcal_per_mol": 2.25}
{"conformer": "5", "shape": "C1-C2-O4-C5 -178°; C2-O4-C5-C6 81°; C7-C8-S9-H21 -173°; C10-C11-C12-C13 -53°", "energy_above_the_lowest_kcal_per_mol": 2.30}

### CC(=O)c1ccc(CN)c(C#N)c1

{"conformer": "1", "shape": "C1-C2-C4-C5 178°; C6-C7-C8-N9 108°; C7-C8-N9-H21 -51°", "energy_above_the_lowest_kcal_per_mol": 0.00}
{"conformer": "2", "shape": "C1-C2-C4-C5 -180°; C6-C7-C8-N9 16°; C7-C8-N9-H21 -168°", "energy_above_the_lowest_kcal_per_mol": 0.08}
{"conformer": "3", "shape": "C1-C2-C4-C5 -180°; C6-C7-C8-N9 0°; C7-C8-N9-H21 62°", "energy_above_the_lowest_kcal_per_mol": 0.87}
{"conformer": "4", "shape": "C1-C2-C4-C5 0°; C6-C7-C8-N9 0°; C7-C8-N9-H21 -60°", "energy_above_the_lowest_kcal_per_mol": 1.21}
{"conformer": "5", "shape": "C1-C2-C4-C5 -2°; C6-C7-C8-N9 103°; C7-C8-N9-H21 -71°", "energy_above_the_lowest_kcal_per_mol": 1.72}